## Enthalpies of isomers, calculated (gas phase, 298.15 K)

### C13H18N2O (±0.3 kcal/mol)

isomer: relative enthalpy (kcal/mol)
C=C(C)C/C(=N\Cc1ccc(N)cc1)OC: 0.0
C=C(C)C/C(=N/Cc1ccc(N)cc1)OC: 3.9

### C12H13BN4O4 (±0.9 kcal/mol)

NC(=O)c1nnccc1O[C@H](B(O)O)c1ccccc1N: 0.0
O=C(O)c1cnccc1C[C@H](Cc1nccnn1)B(O)O: 10.6
O=C(c1cnnnc1)N(B(O)OCCO)c1ccccc1: 25.3

### C13H10N2O2 (±0.3 kcal/mol)

N#CCCC(=O)/C=C(\O)c1ccc(C#N)cc1: 0.0
N#CCCC(=O)/C=C(/O)c1ccc(C#N)cc1: 12.6

### C8H19N2O2PS (±0.2 kcal/mol)

C[C@H]1C[C@@H](S(N)(=O)=O)C[C@@H](P(C)C)N1: 0.0
C[C@H]1C[C@@H](S(N)(=O)=O)C[C@H](P(C)C)N1: 1.1
C[C@H]1C[C@H](S(N)(=O)=O)C[C@@H](P(C)C)N1: 1.9
C[C@H]1C[C@H](S(N)(=O)=O)C[C@H](P(C)C)N1: 2.2

### C6H6N2O4 (±0.5 kcal/mol)

CC(=O)Oc1cc(C(=O)O)n[nH]1: 0.0
CC(=O)Nc1cc(C(=O)O)no1: 16.9
CC(=O)Oc1cc(C(N)=O)no1: 21.6
COC(=O)c1cc(C(N)=O)no1: 24.3
COC(=O)/C=N/OC(=O)CC#N: 51.8
C=C[C@H]1C(=O)NC(=O)[C@@H]1[N+](=O)[O-]: 63.3
COC(=O)c1ccc([N+](=O)[O-])[nH]1: 64.6
C=C[C@H](OC(=O)CC#N)[N+](=O)[O-]: 86.1
O=[N+]([O-])c1c(O)cccc1NO: 100.5
C=Cc1noc([N+](=O)[O-])c1OC: 139.9
O=[N+]([O-])[C@H]1Cc2c1coc2NO: 161.6

### C9H11NOS (±0.2 kcal/mol)

NC(=O)[C@H]1CC[C@@H]1c1cccs1: 0.0
NC(=O)[C@H]1CC[C@H]1c1cccs1: 0.5